Computed bond strengths (isolated molecules, 298.15 K, some bonds left out, from a machine-learned potential, ±2 kJ/mol):

NC(=O)c1ccc2ccc(N)cc2n1:

| bond | radicals formed | bond dissociation enthalpy (kJ/mol) |
| --- | --- | --- |
| N-H | [NH]c1ccc2ccc(C(N)=O)nc2c1 + [H] | 382.9 |
| C-C | N[C]=O + Nc1ccc2cc[c]nc2c1 | 413.6 |
| C-N | [NH2] + Nc1ccc2ccc([C]=O)nc2c1 | 437.6 |
| C-N | NC(=O)c1ccc2cc[c]cc2n1 + [NH2] | 440.7 |
| C-H | NC(=O)c1c[c]c2ccc(N)cc2n1 + [H] | 470.4 |
| C-H | NC(=O)c1ccc2[c]cc(N)cc2n1 + [H] | 473.1 |
| C-H | NC(=O)c1ccc2c[c]c(N)cc2n1 + [H] | 474.5 |
| C-H | NC(=O)c1ccc2ccc(N)[c]c2n1 + [H] | 483.9 |
| C-H | NC(=O)c1[c]cc2ccc(N)cc2n1 + [H] | 484.8 |

O=C(OCCO)C(O)F:

| bond | radicals formed | bond dissociation enthalpy (kJ/mol) |
| --- | --- | --- |
| C-C | [CH2]OC(=O)C(O)F + [CH2]O | 368.0 |
| C-C | O=[C]OCCO + O[CH]F | 378.4 |
| C-H | O=C(OCCO)[C](O)F + [H] | 383.4 |
| C-H | O=C(OC[CH]O)C(O)F + [H] | 383.7 |
| C-O | [CH2]COC(=O)C(O)F + [OH] | 398.8 |
| C-O | O=C([CH]F)OCCO + [OH] | 408.0 |
| C-H | O=C(O[CH]CO)C(O)F + [H] | 422.6 |
| C-O | O=[C]C(O)F + [O]CCO | 426.0 |
| C-F | O=C([CH]O)OCCO + [F] | 426.8 |
| O-H | [O]CCOC(=O)C(O)F + [H] | 447.5 |
| O-H | [O]C(F)C(=O)OCCO + [H] | 455.2 |

N#CCC1=CC1:

| bond | radicals formed | bond dissociation enthalpy (kJ/mol) |
| --- | --- | --- |
| C-H | N#C[CH]C1=CC1 + [H] | 335.0 |
| C-C | [CH2]C#N + [C]1=CC1 | 388.0 |
| C-H | N#CCC1=C[CH]1 + [H] | 418.1 |
| C-C | [C]#N + [CH2]C1=CC1 | 430.6 |
| C-H | N#CCC1=[C]C1 + [H] | 462.4 |

O=C(O)CC=NCC1CC1:

| bond | radicals formed | bond dissociation enthalpy (kJ/mol) |
| --- | --- | --- |
| C-N | [N]=CCC(=O)O + [CH2]C1CC1 | 313.9 |
| C-C | O=[C]O + [CH2]C=NCC1CC1 | 345.1 |
| C-H | O=C(O)CC=N[CH]C1CC1 + [H] | 355.3 |
| C-H | O=C(O)[CH]C=NCC1CC1 + [H] | 361.0 |
| C-C | [CH2]C(=O)O + [CH]=NCC1CC1 | 363.8 |
| C-C | [CH2]N=CCC(=O)O + [CH]1CC1 | 371.6 |
| C-H | O=C(O)C[C]=NCC1CC1 + [H] | 412.3 |
| C-H | O=C(O)CC=NC[C]1CC1 + [H] | 449.7 |
| C-H | O=C(O)CC=NCC1[CH]C1 + [H] | 456.0 |
| C-O | O=[C]CC=NCC1CC1 + [OH] | 463.1 |
| O-H | [O]C(=O)CC=NCC1CC1 + [H] | 466.7 |

CCC(O)C#N:

| bond | radicals formed | bond dissociation enthalpy (kJ/mol) |
| --- | --- | --- |
| C-C | [CH2]C + N#C[CH]O | 327.6 |
| C-O | CC[CH]C#N + [OH] | 354.0 |
| C-H | CC[C](O)C#N + [H] | 359.0 |
| C-C | [CH3] + [CH2]C(O)C#N | 384.9 |
| C-H | C[CH]C(O)C#N + [H] | 420.8 |
| C-H | [CH2]CC(O)C#N + [H] | 424.4 |
| O-H | CCC([O])C#N + [H] | 450.9 |
| C-C | CC[CH]O + [C]#N | 478.0 |